Conformers, calculated (isolated molecules, atoms numbered as in the SMILES, hydrogens last, ±0.1 kcal/mol):

CC(C)(C)N1C[C@H](CNc2cc(Cl)c(O)cn2)C[C@@H]2NCC[C@@H]21

| conformer | shape | energy above the lowest (kcal/mol) |
| --- | --- | --- |
| 1 | C1-C2-N5-C6 53°; C6-C7-C8-N9 -62°; C7-C8-N9-C10 -107°; C8-N9-C10-C11 -169°; C12-C14-O15-H40 0°; C2 on N5 equatorial; C8 on C7 equatorial; N20 on C19 equatorial; C22 on C23 axial | 0.00 |
| 2 | C1-C2-N5-C6 174°; C6-C7-C8-N9 174°; C7-C8-N9-C10 -179°; C8-N9-C10-C11 -167°; C12-C14-O15-H40 -1°; C2 on N5 equatorial; C8 on C7 equatorial; N20 on C19 equatorial; C22 on C23 axial | 0.19 |
| 3 | C1-C2-N5-C6 -69°; C6-C7-C8-N9 -61°; C7-C8-N9-C10 -163°; C8-N9-C10-C11 -163°; C12-C14-O15-H40 0°; C2 on N5 equatorial; C8 on C7 equatorial; N20 on C19 equatorial; C22 on C23 axial | 0.63 |
| 4 | C1-C2-N5-C6 70°; C6-C7-C8-N9 -176°; C7-C8-N9-C10 -64°; C8-N9-C10-C11 -24°; C12-C14-O15-H40 -1° | 1.77 |

C=C(F)/C=C/C(F)(F)F

| conformer | shape | energy above the lowest (kcal/mol) |
| --- | --- | --- |
| 1 | C1-C2-C4-C5 180°; C4-C5-C6-F7 0° | 0.00 |
| 2 | C1-C2-C4-C5 29°; C4-C5-C6-F7 -121° | 3.23 |

13
C=C(F)/C=C/C(F)(F)F conformer 1, 0.00 kcal/mol
C -0.610 1.125 -2.362
C 0.022 0.998 -1.198
F 0.949 1.903 -0.840
C -0.188 -0.058 -0.227
C 0.480 -0.132 0.925
C 0.248 -1.225 1.910
F -0.688 -2.091 1.513
F -0.139 -0.733 3.094
F 1.370 -1.923 2.129
H -1.351 0.395 -2.643
H -0.390 1.946 -3.025
H -0.928 -0.802 -0.483
H 1.224 0.597 1.207

13
C=C(F)/C=C/C(F)(F)F conformer 2, 3.23 kcal/mol
C 2.070 1.074 -0.553
C 0.982 1.363 0.152
F 0.942 2.491 0.886
C -0.265 0.608 0.237
C -0.340 -0.712 0.077
C -1.631 -1.454 0.125
F -1.617 -2.380 1.092
F -1.855 -2.101 -1.027
F -2.679 -0.659 0.348
H 2.086 0.194 -1.174
H 2.932 1.720 -0.524
H -1.156 1.182 0.452
H 0.532 -1.328 -0.091

C=C(F)/C=C\C(F)(F)F

| conformer | shape | energy above the lowest (kcal/mol) |
| --- | --- | --- |
| 1 | C1-C2-C4-C5 180°; C4-C5-C6-F7 -61° | 0.00 |
| 2 | C1-C2-C4-C5 38°; C4-C5-C6-F7 42° | 1.32 |

13
C=C(F)/C=C\C(F)(F)F conformer 1, 0.00 kcal/mol
C -1.246 2.084 -0.725
C -0.516 0.982 -0.557
F 0.165 0.478 -1.593
C -0.393 0.262 0.697
C 0.300 -0.848 0.973
C 1.150 -1.657 0.038
F 0.466 -2.154 -0.995
F 1.659 -2.703 0.707
F 2.184 -0.971 -0.453
H -1.296 2.572 -1.685
H -1.795 2.491 0.108
H -0.953 0.708 1.507
H 0.274 -1.244 1.977

13
C=C(F)/C=C\C(F)(F)F conformer 2, 1.32 kcal/mol
C 0.793 0.926 -1.484
C 0.604 -0.373 -1.298
F 0.622 -1.205 -2.361
C 0.450 -1.121 -0.051
C -0.197 -0.769 1.063
C -0.994 0.480 1.279
F -1.766 0.800 0.241
F -1.796 0.325 2.338
F -0.214 1.544 1.535
H 0.809 1.597 -0.643
H 0.937 1.315 -2.480
H 0.931 -2.091 -0.060
H -0.180 -1.427 1.919

NC/C=C/C=C/C=C/C(=O)O

| conformer | shape | energy above the lowest (kcal/mol) |
| --- | --- | --- |
| 1 | H12-N1-C2-C3 -67°; N1-C2-C3-C4 125°; C3-C4-C5-C6 180°; C5-C6-C7-C8 180°; C7-C8-C9-O10 0° | 0.00 |
| 2 | H12-N1-C2-C3 -59°; N1-C2-C3-C4 0°; C3-C4-C5-C6 180°; C5-C6-C7-C8 -180°; C7-C8-C9-O10 0° | 0.04 |
| 3 | H12-N1-C2-C3 175°; N1-C2-C3-C4 125°; C3-C4-C5-C6 180°; C5-C6-C7-C8 -180°; C7-C8-C9-O10 -180° | 0.33 |
| 4 | H12-N1-C2-C3 59°; N1-C2-C3-C4 0°; C3-C4-C5-C6 -180°; C5-C6-C7-C8 -180°; C7-C8-C9-O10 -179° | 0.40 |
| 5 | H12-N1-C2-C3 173°; N1-C2-C3-C4 -7°; C3-C4-C5-C6 180°; C5-C6-C7-C8 -180°; C7-C8-C9-O10 -180° | 0.41 |